# Computed electron affinities of radicals (isolated molecules, 298.15 K, from a machine-learned potential, ±0.02 eV)

radical                                             anion                                                electron affinity (eV)
CP([CH]S(=O)(=O)c1ccc2c[nH]nc2c1)C(C=NO)S(N)(=O)=O  CP([CH-]S(=O)(=O)c1ccc2c[nH]nc2c1)C(C=NO)S(N)(=O)=O  2.908
CP(CS(=O)(=O)c1ccc2c(c1)=N[N]C=2)C(C=NO)S(N)(=O)=O  CP(CS(=O)(=O)c1ccc2c[n-]nc2c1)C(C=NO)S(N)(=O)=O      3.793
CP(CS(=O)(=O)c1ccc2c[nH]nc2c1)C(C=N[O])S(N)(=O)=O   CP(CS(=O)(=O)c1ccc2c[nH]nc2c1)C(C=N[O-])S(N)(=O)=O   2.553
CP(CS(=O)(=O)c1ccc2c[nH]nc2c1)C(C=NO)S([NH])(=O)=O  CP(CS(=O)(=O)c1ccc2c[nH]nc2c1)C(C=NO)S([NH-])(=O)=O  3.885
[CH2]S(=O)(=O)c1ccc(CO)[nH]1                        [CH2-]S(=O)(=O)c1ccc(CO)[nH]1                        2.428
CS(=O)(=O)c1ccc(C[O])[nH]1                          CS(=O)(=O)c1ccc(C[O-])[nH]1                          2.883
CS(=O)(=O)C1=CC=C(CO)[N]1                           CS(=O)(=O)c1ccc(CO)[n-]1                             3.398
C1=CC(c2ccccc2)=N[N]1                               c1ccc(-c2cc[n-]n2)cc1                                2.948
CC(C)(C)C=NOC(=O)[CH]CN                             CC(C)(C)C=NOC(=O)[CH-]CN                             2.019
CC(C)(C)C=NOC(=O)CC[NH]                             CC(C)(C)C=NOC(=O)CC[NH-]                             1.072
C[C](C#N)CCCl                                       C[C-](C#N)CCCl                                       1.597
COc1ccc(CC(=O)C=C([O])N(C)C)cc1                     COc1ccc(CC(=O)C=C([O-])N(C)C)cc1                     2.708